Torsional profiles, computed (isolated molecules, the rest relaxed at each angle, atoms numbered as in the SMILES, hydrogens last, from a machine-learned potential, ±0.4 kJ/mol)

**CC/C=N/N**

| C1-C2-C3-N4 angle (degrees) | torsional energy (kJ/mol) |
| --- | --- |
| -120 | 0.3 |
| -60 | 6.8 |
| 0 | 0.0 |
| 60 | 6.8 |
| 120 | 0.3 |
| 180 | 7.7 |

**O=C1C=CC[C@@H](S)C1**

| C5-C6-S7-H14 angle (degrees) | torsional energy (kJ/mol) |
| --- | --- |
| -120 | 6.0 |
| -60 | 1.3 |
| 0 | 7.2 |
| 60 | 0.0 |
| 120 | 6.1 |
| 180 | 0.9 |

**C[SiH2]SC**

| C1-Si2-S3-C4 angle (degrees) | torsional energy (kJ/mol) |
| --- | --- |
| -120 | 6.6 |
| -60 | 0.3 |
| 0 | 10.0 |
| 60 | 0.3 |
| 120 | 6.6 |
| 180 | 0.0 |